Enthalpies of isomers (computed, isolated molecules, 298.15 K):

C8H8BClO3 (±2 kJ/mol):

isomer	enthalpy above the lowest of these (kJ/mol)
CC(=O)c1c(Cl)cccc1B(O)O	0.0
OB(O)[C@@H]1O[C@H]1c1ccc(Cl)cc1	100.9

C7H10O6S (±1 kJ/mol):

isomer	enthalpy above the lowest of these (kJ/mol)
CC(=O)O[C@@H]1COC(=O)[C@H]1S(C)(=O)=O	0.0
CC(=O)O[C@@H]1COC(=O)[C@@H]1S(C)(=O)=O	4.2

C7H10FN (±1.7 kJ/mol):

isomer	enthalpy above the lowest of these (kJ/mol)
CC(C)c1ccc(F)[nH]1	0.0
CCn1cc(F)cc1C	15.3
C#CN1CCC(F)CC1	164.4

C8H7N5O2 (±1 kJ/mol):

isomer	enthalpy above the lowest of these (kJ/mol)
C(=C/c1onc2c1CCO2)/c1nnn[nH]1	0.0
C(=C\c1onc2c1CCO2)/c1nnn[nH]1	2.4